Relaxed molecules, computed positions (Å). Atoms in no particular order

{"atoms": ["C", "C", "B", "C", "C", "H", "C", "H", "H", "H", "H", "H", "C", "O", "H", "H", "H", "O", "H", "C", "O", "O", "H"],
 "positions": [[-0.753, -0.191, 0.875], [-1.631, 2.762, -1.437], [1.181, -2.974, -0.254], [-0.944, 3.454, -0.316], [-0.724, 1.97, -0.518], [1.059, -0.044, -0.198], [-1.399, 1.071, 0.452], [-1.275, 2.928, -2.442], [3.079, -3.059, -0.051], [0.229, 1.666, -0.917], [2.359, -1.094, 2.152], [0.423, -2.351, 1.719], [0.45, -0.627, 0.484], [2.399, -3.447, -0.613], [-1.546, 3.718, 0.54], [-1.348, -0.775, 1.567], [-2.686, 2.567, -1.322], [-2.488, 1.363, 0.918], [-0.112, 4.105, -0.538], [1.052, -1.919, 0.934], [2.389, -1.716, 1.423], [0.053, -3.381, -0.885], [0.235, -4.025, -1.575]]}

Bonds of each atom but hydrogen, with their lengths:
C1: C7 1.479, C13 1.338, H16 1.083
C2: C4 1.486, C5 1.515, H8 1.079, H17 1.079
B3: O14 1.355, C20 1.594, O22 1.355
C4: C2 1.486, C5 1.514, H15 1.079, H19 1.079
C5: C2 1.515, C4 1.514, C7 1.485, H10 1.077
C7: C1 1.479, C5 1.485, O18 1.220
C13: C1 1.338, H6 1.084, C20 1.495
O14: B3 1.355, H9 0.964
O18: C7 1.220
C20: B3 1.594, H12 1.095, C13 1.495, O21 1.438
O21: H11 0.959, C20 1.438
O22: B3 1.355, H23 0.961

Double bonds: C1=C13, C7=O18

SMILES: O=C(/C=C/[C@H](O)B(O)O)C1CC1

Atoms in the order of the SMILES: O18, C7, C1, C13, C20, O21, B3, O22, O14, C5, C4, C2

{"atoms": ["N", "H", "C", "H", "O", "H", "H", "H", "C", "H", "C", "H", "C", "O", "H", "C", "H"],
 "positions": [[0.728, 0.539, 1.942], [-1.246, -0.717, 0.46], [0.724, 0.234, 0.539], [1.18, -1.86, 0.848], [-2.175, 1.519, -0.136], [-2.546, 2.242, -0.658], [0.649, -0.686, -1.948], [0.262, 1.416, 2.13], [-0.576, -0.205, -0.229], [1.181, 1.063, -0.004], [0.306, -1.168, -1.035], [-0.114, -2.141, -1.275], [-1.293, 0.886, -0.945], [-1.097, 1.238, -2.08], [0.25, -0.181, 2.468], [1.356, -1.093, 0.094], [2.411, -1.086, -0.17]]}

Bonds of each atom but hydrogen, with their lengths:
N1: C3 1.436, H8 1.011, H15 1.012
C3: N1 1.436, C9 1.572, H10 1.091, C16 1.536
O5: H6 0.966, C13 1.354
C9: H2 1.089, C3 1.572, C11 1.535, C13 1.489
C11: H7 1.088, C9 1.535, H12 1.087, C16 1.544
C13: O5 1.354, C9 1.489, O14 1.204
O14: C13 1.204
C16: C3 1.536, H4 1.090, C11 1.544, H17 1.088

Double bond: C13=O14

SMILES: N[C@H]1CC[C@@H]1C(=O)O

Atoms in the order of the SMILES: N1, C3, C16, C11, C9, C13, O14, O5